# Bonds broken and formed, calculated (gas phase, 298.15 K, bond dissociation enthalpies in kcal/mol, ±0.5 kcal/mol)

COC(C)O + ClCl -> COC(O)Cl + CCl: ΔH -21.2 kcal/mol
  broken: C-C in COC(C)O 89.9, Cl-Cl in ClCl 57.8
  formed: C-Cl in COC(O)Cl 85.3, C-Cl in CCl 83.6

CCc1cocc1Cl + [H][H] -> Cl + CCc1ccoc1: ΔH -16.9 kcal/mol
  broken: Cl-C in CCc1cocc1Cl 101.5, H-H in [H][H] 104.1
  formed: Cl-H in Cl 103.0, C-H in CCc1ccoc1 119.5

NCc1ccc(N)o1 + F -> NF + NCc1ccco1: ΔH 57.7 kcal/mol
  broken: N-C in NCc1ccc(N)o1 110.8, F-H in F 136.3
  formed: N-F in NF 69.7, C-H in NCc1ccco1 119.7

Cc1nc(N)co1 + O -> Nc1coc(CO)n1 + [H][H]: ΔH 23.8 kcal/mol
  broken: C-H in Cc1nc(N)co1 88.4, O-H in O 118.6
  formed: C-O in Nc1coc(CO)n1 79.1, H-H in [H][H] 104.1

COCC(C)C(C)(C)C + Cl -> COCC(C)Cl + CC(C)C: ΔH 3.5 kcal/mol
  broken: C-C in COCC(C)C(C)(C)C 83.1, Cl-H in Cl 103.0
  formed: C-Cl in COCC(C)Cl 85.8, C-H in CC(C)C 96.8

CN(C)c1ccnnn1 + C -> Cc1cnnnc1N(C)C + [H][H]: ΔH 12.5 kcal/mol
  broken: C-H in CN(C)c1ccnnn1 108.8, C-H in C 104.7
  formed: C-C in Cc1cnnnc1N(C)C 96.9, H-H in [H][H] 104.1